Reaction enthalpies from bond strengths (computed, gas phase, 298.15 K, bond dissociation enthalpies in kJ/mol, from a machine-learned potential, ±2 kJ/mol)

NC(=O)c1cocc1F + chloromethane (CCl) -> acetamide (CC(N)=O) + Fc1cocc1Cl
Broken: C-C in NC(=O)c1cocc1F 460.3, C-Cl in chloromethane (CCl) 349.7
Formed: C-C in acetamide (CC(N)=O) 366.9, C-Cl in Fc1cocc1Cl 420.4
ΔH = 810.0 - 787.3 = 22.7 kJ/mol

CCCOC(=O)CN + methane (C) -> ethylamine (CCN) + CCCOC=O
Broken: C-C in CCCOC(=O)CN 361.4, C-H in methane (C) 438.0
Formed: C-C in ethylamine (CCN) 345.1, C-H in CCCOC=O 413.5
ΔH = 799.4 - 758.6 = 40.8 kJ/mol

CCC=CCC1CC1 + hydrogen bromide (Br) -> CC(Br)C=CCC1CC1 + hydrogen ([H][H])
Broken: C-H in CCC=CCC1CC1 355.0, Br-H in hydrogen bromide (Br) 364.7
Formed: C-Br in CC(Br)C=CCC1CC1 240.4, H-H in hydrogen ([H][H]) 435.4
ΔH = 719.7 - 675.8 = 43.9 kJ/mol

CC(N)CCS + ammonia (N) -> methylamine (CN) + NCCCS
Broken: C-C in CC(N)CCS 347.8, N-H in ammonia (N) 448.6
Formed: C-N in methylamine (CN) 352.4, C-H in NCCCS 384.8
ΔH = 796.4 - 737.2 = 59.2 kJ/mol